Effects of one substituent, computed (gas phase, 298.15 K, ±3 kJ/mol)

Bond dissociation enthalpy

substituent,molecule,product,bond dissociation enthalpy (kJ/mol)
vinyl,C=CCC(=O)NCOc1ccccc1,C=C[CH]C(=O)NCOc1ccccc1 + [H],345
cyclopropyl,O=C(CC1CC1)NCOc1ccccc1,O=C([CH]C1CC1)NCOc1ccccc1 + [H],392
trifluoromethoxy,O=C(COC(F)(F)F)NCOc1ccccc1,O=C([CH]OC(F)(F)F)NCOc1ccccc1 + [H],394
isopropyl,CC(C)CC(=O)NCOc1ccccc1,CC(C)[CH]C(=O)NCOc1ccccc1 + [H],398
allyl,C=CCCC(=O)NCOc1ccccc1,C=CC[CH]C(=O)NCOc1ccccc1 + [H],399
cyanomethyl,N#CCCC(=O)NCOc1ccccc1,N#CC[CH]C(=O)NCOc1ccccc1 + [H],402
H,CC(=O)NCOc1ccccc1,[CH2]C(=O)NCOc1ccccc1 + [H],412

substituent,molecule,product,bond dissociation enthalpy (kJ/mol)
dimethylamino,CN(C)c1cccc(C(=O)NCC=O)c1,CN(C)c1cccc(C(=O)[N]CC=O)c1 + [H],454
ethyl,CCc1cccc(C(=O)NCC=O)c1,CCc1cccc(C(=O)[N]CC=O)c1 + [H],454
methyl,Cc1cccc(C(=O)NCC=O)c1,Cc1cccc(C(=O)[N]CC=O)c1 + [H],455
isopropyl,CC(C)c1cccc(C(=O)NCC=O)c1,CC(C)c1cccc(C(=O)[N]CC=O)c1 + [H],455
aminomethyl,NCc1cccc(C(=O)NCC=O)c1,NCc1cccc(C(=O)[N]CC=O)c1 + [H],455
vinyl,C=Cc1cccc(C(=O)NCC=O)c1,C=Cc1cccc(C(=O)[N]CC=O)c1 + [H],455
tert-butyl,CC(C)(C)c1cccc(C(=O)NCC=O)c1,CC(C)(C)c1cccc(C(=O)[N]CC=O)c1 + [H],455
phenyl,O=CCNC(=O)c1cccc(-c2ccccc2)c1,O=CC[N]C(=O)c1cccc(-c2ccccc2)c1 + [H],455
cyclopropyl,O=CCNC(=O)c1cccc(C2CC2)c1,O=CC[N]C(=O)c1cccc(C2CC2)c1 + [H],455
H,O=CCNC(=O)c1ccccc1,O=CC[N]C(=O)c1ccccc1 + [H],455
hydroxymethyl,O=CCNC(=O)c1cccc(CO)c1,O=CC[N]C(=O)c1cccc(CO)c1 + [H],455
methylthio,CSc1cccc(C(=O)NCC=O)c1,CSc1cccc(C(=O)[N]CC=O)c1 + [H],455
amino,Nc1cccc(C(=O)NCC=O)c1,Nc1cccc(C(=O)[N]CC=O)c1 + [H],455
methoxy,COc1cccc(C(=O)NCC=O)c1,COc1cccc(C(=O)[N]CC=O)c1 + [H],455
chloro,O=CCNC(=O)c1cccc(Cl)c1,O=CC[N]C(=O)c1cccc(Cl)c1 + [H],455
acetoxy,CC(=O)Oc1cccc(C(=O)NCC=O)c1,CC(=O)Oc1cccc(C(=O)[N]CC=O)c1 + [H],455
mercapto,O=CCNC(=O)c1cccc(S)c1,O=CC[N]C(=O)c1cccc(S)c1 + [H],455
ethynyl,C#Cc1cccc(C(=O)NCC=O)c1,C#Cc1cccc(C(=O)[N]CC=O)c1 + [H],456
bromo,O=CCNC(=O)c1cccc(Br)c1,O=CC[N]C(=O)c1cccc(Br)c1 + [H],456
acetyl,CC(=O)c1cccc(C(=O)NCC=O)c1,CC(=O)c1cccc(C(=O)[N]CC=O)c1 + [H],456
fluoro,O=CCNC(=O)c1cccc(F)c1,O=CC[N]C(=O)c1cccc(F)c1 + [H],456
formyl,O=CCNC(=O)c1cccc(C=O)c1,O=CC[N]C(=O)c1cccc(C=O)c1 + [H],456
trifluoromethyl,O=CCNC(=O)c1cccc(C(F)(F)F)c1,O=CC[N]C(=O)c1cccc(C(F)(F)F)c1 + [H],456
acetamido,CC(=O)Nc1cccc(C(=O)NCC=O)c1,CC(=O)Nc1cccc(C(=O)[N]CC=O)c1 + [H],456
methoxycarbonyl,COC(=O)c1cccc(C(=O)NCC=O)c1,COC(=O)c1cccc(C(=O)[N]CC=O)c1 + [H],456
cyano,N#Cc1cccc(C(=O)NCC=O)c1,N#Cc1cccc(C(=O)[N]CC=O)c1 + [H],456
carboxy,O=CCNC(=O)c1cccc(C(=O)O)c1,O=CC[N]C(=O)c1cccc(C(=O)O)c1 + [H],456
carbamoyl,NC(=O)c1cccc(C(=O)NCC=O)c1,NC(=O)c1cccc(C(=O)[N]CC=O)c1 + [H],457
hydroxy,O=CCNC(=O)c1cccc(O)c1,O=CC[N]C(=O)c1cccc(O)c1 + [H],457
methylsulfonyl,CS(=O)(=O)c1cccc(C(=O)NCC=O)c1,CS(=O)(=O)c1cccc(C(=O)[N]CC=O)c1 + [H],457
nitro,O=CCNC(=O)c1cccc([N+](=O)[O-])c1,O=CC[N]C(=O)c1cccc([N+](=O)[O-])c1 + [H],457

Proton affinity

substituent,molecule,product,proton affinity (kJ/mol)
cyano,N#CCC(N)CCN,N#CCC([NH3+])CCN,952
nitro,NCCC(N)C[N+](=O)[O-],NCCC([NH3+])C[N+](=O)[O-],959
trifluoromethyl,NCCC(N)CC(F)(F)F,NCCC([NH3+])CC(F)(F)F,964
chloro,NCCC(N)CCl,NCCC([NH3+])CCl,972
fluoro,NCCC(N)CF,NCCC([NH3+])CF,972
bromo,NCCC(N)CBr,NCCC([NH3+])CBr,977
carboxy,NCCC(N)CC(=O)O,NCCC([NH3+])CC(=O)O,980
methylsulfonyl,CS(=O)(=O)CC(N)CCN,CS(=O)(=O)CC([NH3+])CCN,985
mercapto,NCCC(N)CS,NCCC([NH3+])CS,986
H,CC(N)CCN,CC([NH3+])CCN,988
ethynyl,C#CCC(N)CCN,C#CCC([NH3+])CCN,989
hydroxy,NCCC(N)CO,NCCC([NH3+])CO,991
methyl,CCC(N)CCN,CCC([NH3+])CCN,991
methylthio,CSCC(N)CCN,CSCC([NH3+])CCN,992
isopropyl,CC(C)CC(N)CCN,CC(C)CC([NH3+])CCN,993
formyl,NCCC(N)CC=O,NCCC([NH3+])CC=O,994
ethyl,CCCC(N)CCN,CCCC([NH3+])CCN,995
vinyl,C=CCC(N)CCN,C=CCC([NH3+])CCN,997
acetoxy,CC(=O)OCC(N)CCN,CC(=O)OCC([NH3+])CCN,998
methoxy,COCC(N)CCN,COCC([NH3+])CCN,1001
tert-butyl,CC(C)(C)CC(N)CCN,CC(C)(C)CC([NH3+])CCN,1002
methoxycarbonyl,COC(=O)CC(N)CCN,COC(=O)CC([NH3+])CCN,1002
cyclopropyl,NCCC(N)CC1CC1,NCCC([NH3+])CC1CC1,1002
phenyl,NCCC(N)Cc1ccccc1,NCCC([NH3+])Cc1ccccc1,1003
hydroxymethyl,NCCC(N)CCO,NCCC([NH3+])CCO,1006
acetyl,CC(=O)CC(N)CCN,CC(=O)CC([NH3+])CCN,1009
dimethylamino,CN(C)CC(N)CCN,CN(C)CC([NH3+])CCN,1010
amino,NCCC(N)CN,NCCC([NH3+])CN,1012
benzyl,NCCC(N)CCc1ccccc1,NCCC([NH3+])CCc1ccccc1,1014
carbamoyl,NCCC(N)CC(N)=O,NCCC([NH3+])CC(N)=O,1017
aminomethyl,NCCC(N)CCN,NCCC([NH3+])CCN,1018